## Calculated proton affinities (gas phase, 298.15 K, ±0.5 kcal/mol)

### C=C(C=COC(C)=O)OC(C)=O

| ion formed | atom | proton affinity (kcal/mol) |
| --- | --- | --- |
| C=C(C=COC(C)=[OH+])OC(C)=O | O | 204.9 |
| C=C(C=COC(C)=O)OC(C)=[OH+] | O | 203.4 |

### COC(=O)N1CC(OC)CC1=O

| ion formed | atom | proton affinity (kcal/mol) |
| --- | --- | --- |
| COC(=O)N1CC(OC)CC1=[OH+] | O | 218.5 |
| COC(=[OH+])N1CC(OC)CC1=O | O | 216.7 |

### CCC=COCC1CO1

| ion formed | atom | proton affinity (kcal/mol) |
| --- | --- | --- |
| CCC=COCC1C[OH+]1 | O | 198.0 |
| CCC=C[OH+]CC1CO1 | O | 196.0 |

### CC(=O)C(O)S(C)(=O)=O

| ion formed | atom | proton affinity (kcal/mol) |
| --- | --- | --- |
| CC(=[OH+])C(O)S(C)(=O)=O | O | 192.5 |
| CC(=O)C(O)S(C)(=O)=[OH+] | O | 192.0 |
| CC(=O)C([OH2+])S(C)(=O)=O | O | 185.0 |

### C=CC(CC(C=C)c1ccc(C)cc1)SC

| ion formed | atom | proton affinity (kcal/mol) |
| --- | --- | --- |
| C=CC(CC(C=C)c1ccc(C)cc1)[SH+]C | S | 206.8 |

### COC(=O)c1cc(Cl)n[nH]1

| ion formed | atom | proton affinity (kcal/mol) |
| --- | --- | --- |
| COC(=O)c1cc(Cl)[nH+][nH]1 | N | 206.6 |
| COC(=[OH+])c1cc(Cl)n[nH]1 | O | 191.0 |
| C[OH+]C(=O)c1cc(Cl)n[nH]1 | O | 169.4 |

### O=S(=O)(CF)NCc1ccccc1

| ion formed | atom | proton affinity (kcal/mol) |
| --- | --- | --- |
| O=S(=[OH+])(CF)NCc1ccccc1 | O | 191.9 |

### C#CC1CCCC1=O

| ion formed | atom | proton affinity (kcal/mol) |
| --- | --- | --- |
| C#CC1CCCC1=[OH+] | O | 198.7 |